Deprotonation enthalpies, calculated (isolated molecules, 298.15 K, ±0.03 eV)

CC(C)(C)C1(SC(Br)c2ccccc2O)C([N+](=O)[O-])N1C(N)=O

ion formed,atom,deprotonation enthalpy (eV)
CC(C)(C)C1(SC(Br)c2ccccc2[O-])C([N+](=O)[O-])N1C(N)=O,O,14.377
CC(C)(C)C1(SC(Br)c2ccccc2O)C([N+](=O)[O-])N1C([NH-])=O,N,14.885
CC(C)(C)C1(SC(Br)c2ccccc2O)[C-]([N+](=O)[O-])N1C(N)=O,C,14.887

CC(C)(C)C12CC(OC(F)(F)F)CC1(Cl)CCN2

ion formed,atom,deprotonation enthalpy (eV)
CC(C)(C)C12CC(OC(F)(F)F)CC1(Cl)CC[N-]2,N,16.015